Calculated conformers (isolated molecules, atoms numbered as in the SMILES, hydrogens last, machine-learned potential, ±0.1 kcal/mol):

COC(=O)c1nnc(OC(=O)c2ccsn2)n1C(=O)OC

{"conformer": "1", "shape": "C1-O2-C3-O4 -3°; O2-C3-C5-N6 -36°; N7-C8-O9-C10 -105°; C8-O9-C10-O11 7°; O9-C10-C12-C13 -179°", "energy_above_the_lowest_kcal_per_mol": 0.00}
{"conformer": "2", "shape": "C1-O2-C3-O4 -2°; O2-C3-C5-N6 -45°; N7-C8-O9-C10 -104°; C8-O9-C10-O11 6°; O9-C10-C12-C13 -174°", "energy_above_the_lowest_kcal_per_mol": 0.84}
{"conformer": "3", "shape": "C1-O2-C3-O4 3°; O2-C3-C5-N6 -117°; N7-C8-O9-C10 -111°; C8-O9-C10-O11 1°; O9-C10-C12-C13 180°", "energy_above_the_lowest_kcal_per_mol": 1.28}
{"conformer": "4", "shape": "C1-O2-C3-O4 5°; O2-C3-C5-N6 -114°; N7-C8-O9-C10 106°; C8-O9-C10-O11 -4°; O9-C10-C12-C13 174°", "energy_above_the_lowest_kcal_per_mol": 1.32}
{"conformer": "5", "shape": "C1-O2-C3-O4 5°; O2-C3-C5-N6 -126°; N7-C8-O9-C10 -115°; C8-O9-C10-O11 -1°; O9-C10-C12-C13 -7°", "energy_above_the_lowest_kcal_per_mol": 1.38}

CC(=O)ONC(=S)NS

{"conformer": "1", "shape": "C1-C2-O4-N5 -172°; C2-O4-N5-C6 78°; O4-N5-C6-S7 17°; N5-C6-N8-S9 12°; C6-N8-S9-H15 -90°", "energy_above_the_lowest_kcal_per_mol": 0.00}
{"conformer": "2", "shape": "C1-C2-O4-N5 -176°; C2-O4-N5-C6 -124°; O4-N5-C6-S7 160°; N5-C6-N8-S9 -173°; C6-N8-S9-H15 -75°; hydrogen bond N5-H···O3 2.03 Å", "energy_above_the_lowest_kcal_per_mol": 0.80}
{"conformer": "3", "shape": "C1-C2-O4-N5 -171°; C2-O4-N5-C6 96°; O4-N5-C6-S7 -18°; N5-C6-N8-S9 -1°; C6-N8-S9-H15 80°", "energy_above_the_lowest_kcal_per_mol": 1.54}
{"conformer": "4", "shape": "C1-C2-O4-N5 -179°; C2-O4-N5-C6 114°; O4-N5-C6-S7 -161°; N5-C6-N8-S9 173°; C6-N8-S9-H15 -5°; hydrogen bond N5-H···O3 2.04 Å", "energy_above_the_lowest_kcal_per_mol": 1.91}